Electron affinities of radicals, computed (gas phase, 298.15 K, machine-learned potential, ±0.5 kcal/mol)

radical,anion,electron affinity (kcal/mol)
O=C[CH]CC1CCC1,O=C[CH-]CC1CCC1,41.1
C=C(C)CC(=N)[CH]C(=O)O,C=C(C)CC(=N)[CH-]C(=O)O,60.8
C=C(C)CC(=N)CC([O])=O,C=C(C)CC(=N)CC(=O)[O-],86.7